Effects of one substituent, calculated (isolated molecules, 298.15 K, ±0.5 kcal/mol):

**Bond dissociation enthalpy**

substituent	molecule	product	bond dissociation enthalpy (kcal/mol)
isopropyl	CC(C)c1c[nH]c2cc(F)ccc12	CC(C)c1c[nH]c2[c]c(F)ccc12 + [H]	116.0
tert-butyl	CC(C)(C)c1c[nH]c2cc(F)ccc12	CC(C)(C)c1c[nH]c2[c]c(F)ccc12 + [H]	116.0
ethyl	CCc1c[nH]c2cc(F)ccc12	CCc1c[nH]c2[c]c(F)ccc12 + [H]	116.0
cyclopropyl	Fc1ccc2c(C3CC3)c[nH]c2c1	Fc1[c]c2[nH]cc(C3CC3)c2cc1 + [H]	116.0
benzyl	Fc1ccc2c(Cc3ccccc3)c[nH]c2c1	Fc1[c]c2[nH]cc(Cc3ccccc3)c2cc1 + [H]	116.1
methyl	Cc1c[nH]c2cc(F)ccc12	Cc1c[nH]c2[c]c(F)ccc12 + [H]	116.1
aminomethyl	NCc1c[nH]c2cc(F)ccc12	NCc1c[nH]c2[c]c(F)ccc12 + [H]	116.1
dimethylamino	CN(C)c1c[nH]c2cc(F)ccc12	CN(C)c1c[nH]c2[c]c(F)ccc12 + [H]	116.1
phenyl	Fc1ccc2c(-c3ccccc3)c[nH]c2c1	Fc1[c]c2[nH]cc(-c3ccccc3)c2cc1 + [H]	116.1
methylthio	CSc1c[nH]c2cc(F)ccc12	CSc1c[nH]c2[c]c(F)ccc12 + [H]	116.2
amino	Nc1c[nH]c2cc(F)ccc12	Nc1c[nH]c2[c]c(F)ccc12 + [H]	116.2
H	Fc1ccc2cc[nH]c2c1	Fc1[c]c2[nH]ccc2cc1 + [H]	116.2
hydroxymethyl	OCc1c[nH]c2cc(F)ccc12	OCc1c[nH]c2[c]c(F)ccc12 + [H]	116.2
vinyl	C=Cc1c[nH]c2cc(F)ccc12	C=Cc1c[nH]c2[c]c(F)ccc12 + [H]	116.2
mercapto	Fc1ccc2c(S)c[nH]c2c1	Fc1[c]c2[nH]cc(S)c2cc1 + [H]	116.3
carbamoyl	NC(=O)c1c[nH]c2cc(F)ccc12	NC(=O)c1c[nH]c2[c]c(F)ccc12 + [H]	116.3
methoxy	COc1c[nH]c2cc(F)ccc12	COc1c[nH]c2[c]c(F)ccc12 + [H]	116.3
acetyl	CC(=O)c1c[nH]c2cc(F)ccc12	CC(=O)c1c[nH]c2[c]c(F)ccc12 + [H]	116.3
hydroxy	Oc1c[nH]c2cc(F)ccc12	Oc1c[nH]c2[c]c(F)ccc12 + [H]	116.4
acetamido	CC(=O)Nc1c[nH]c2cc(F)ccc12	CC(=O)Nc1c[nH]c2[c]c(F)ccc12 + [H]	116.4
ethynyl	C#Cc1c[nH]c2cc(F)ccc12	C#Cc1c[nH]c2[c]c(F)ccc12 + [H]	116.4
bromo	Fc1ccc2c(Br)c[nH]c2c1	Fc1[c]c2[nH]cc(Br)c2cc1 + [H]	116.4
methoxycarbonyl	COC(=O)c1c[nH]c2cc(F)ccc12	COC(=O)c1c[nH]c2[c]c(F)ccc12 + [H]	116.4
formyl	O=Cc1c[nH]c2cc(F)ccc12	O=Cc1c[nH]c2[c]c(F)ccc12 + [H]	116.4
acetoxy	CC(=O)Oc1c[nH]c2cc(F)ccc12	CC(=O)Oc1c[nH]c2[c]c(F)ccc12 + [H]	116.4
chloro	Fc1ccc2c(Cl)c[nH]c2c1	Fc1[c]c2[nH]cc(Cl)c2cc1 + [H]	116.4
carboxy	O=C(O)c1c[nH]c2cc(F)ccc12	O=C(O)c1c[nH]c2[c]c(F)ccc12 + [H]	116.5
fluoro	Fc1ccc2c(F)c[nH]c2c1	Fc1[c]c2[nH]cc(F)c2cc1 + [H]	116.5
methylsulfonyl	CS(=O)(=O)c1c[nH]c2cc(F)ccc12	CS(=O)(=O)c1c[nH]c2[c]c(F)ccc12 + [H]	116.6
trifluoromethyl	Fc1ccc2c(C(F)(F)F)c[nH]c2c1	Fc1[c]c2[nH]cc(C(F)(F)F)c2cc1 + [H]	116.6
cyano	N#Cc1c[nH]c2cc(F)ccc12	N#Cc1c[nH]c2[c]c(F)ccc12 + [H]	116.8
nitro	O=[N+]([O-])c1c[nH]c2cc(F)ccc12	O=[N+]([O-])c1c[nH]c2[c]c(F)ccc12 + [H]	116.8

substituent	molecule	product	bond dissociation enthalpy (kcal/mol)
H	CC(=O)OC(=O)C[SiH3]	CC(=O)O[C]=O + [CH2][SiH3]	88.8
isopropyl	CC(C)CC(=O)OC(=O)C[SiH3]	CC(C)CC(=O)O[C]=O + [CH2][SiH3]	88.9
oxiranyl	O=C(C[SiH3])OC(=O)CC1CO1	O=[C]OC(=O)CC1CO1 + [CH2][SiH3]	89.1
fluoromethyl	O=C(C[SiH3])OC(=O)CCF	O=[C]OC(=O)CCF + [CH2][SiH3]	89.4
formyl	O=CCC(=O)OC(=O)C[SiH3]	O=[C]OC(=O)CC=O + [CH2][SiH3]	90.0
benzyl	O=C(C[SiH3])OC(=O)CCc1ccccc1	O=[C]OC(=O)CCc1ccccc1 + [CH2][SiH3]	90.6

**Proton affinity**

substituent	molecule	product	proton affinity (kcal/mol)
trifluoromethyl	C[Si](C)(C)C(N)(C#N)CC(F)(F)F	C[Si](C)(C)C(N)(C#[NH+])CC(F)(F)F	196.9
bromo	C[Si](C)(C)C(N)(C#N)CBr	C[Si](C)(C)C(N)(C#[NH+])CBr	197.1
H	CC(N)(C#N)[Si](C)(C)C	CC(N)(C#[NH+])[Si](C)(C)C	199.0
phenoxy	C[Si](C)(C)C(N)(C#N)COc1ccccc1	C[Si](C)(C)C(N)(C#[NH+])COc1ccccc1	201.1
dimethylphosphino	CP(C)CC(N)(C#N)[Si](C)(C)C	CP(C)CC(N)(C#[NH+])[Si](C)(C)C	201.6
propargyl	C#CCCC(N)(C#N)[Si](C)(C)C	C#CCCC(N)(C#[NH+])[Si](C)(C)C	202.6
hydroxymethyl	C[Si](C)(C)C(N)(C#N)CCO	C[Si](C)(C)C(N)(C#[NH+])CCO	205.5
carbamoyl	C[Si](C)(C)C(N)(C#N)CC(N)=O	C[Si](C)(C)C(N)(C#[NH+])CC(N)=O	207.3